# Computed bond lengths and angles of CC[C@H]1C[C@H](C(=O)O)OC1=O (isolated molecules, atoms numbered as in the SMILES, hydrogens last)

bond	length (Å)
C1-C2	1.521
C2-C3	1.520
C3-C4	1.524
C4-C5	1.535
C5-C6	1.516
C6=O7	1.202
C6-O8	1.341
C5-O9	1.423
O9-C10	1.366
C10=O11	1.193
C10-C3	1.518

angle	value (degrees)
C1-C2-C3	112.1
C2-C3-C4	116.0
C2-C3-C10	112.2
C4-C3-C10	102.6
C3-C4-C5	102.3
C4-C5-C6	110.7
C4-C5-O9	105.6
C6-C5-O9	112.1
C5-C6-O7	122.8
C5-C6-O8	113.1
O7-C6-O8	124.0
C5-O9-C10	110.6
O9-C10-O11	121.9
O9-C10-C3	109.8